Relaxed molecules: computed positions (Å); atoms in the order of the SMILES, hydrogens last

C=C(CO/C=C/C(C)(C)C)OC(F)(F)F

30
C=C(CO/C=C/C(C)(C)C)OC(F)(F)F
C -2.105 1.211 -1.312
C -0.973 1.222 -2.000
C -0.199 0.014 -2.447
O -0.692 -1.188 -1.915
C -0.309 -1.512 -0.642
C 0.391 -0.766 0.212
C 0.788 -1.186 1.604
C 0.184 -0.188 2.597
C 0.312 -2.592 1.953
C 2.315 -1.131 1.712
O -0.286 2.340 -2.464
C -0.797 3.573 -2.282
F -1.990 3.724 -2.855
F -0.928 3.888 -0.995
F 0.041 4.431 -2.836
H -2.633 2.102 -1.020
H -2.500 0.249 -1.028
H -0.281 -0.074 -3.530
H 0.857 0.150 -2.198
H -0.667 -2.501 -0.401
H 0.698 0.236 -0.068
H 0.507 0.828 2.369
H 0.497 -0.424 3.615
H -0.905 -0.214 2.555
H -0.776 -2.664 1.914
H 0.733 -3.335 1.275
H 0.627 -2.845 2.966
H 2.776 -1.845 1.030
H 2.635 -1.367 2.728
H 2.684 -0.136 1.463

Bonds of each atom but hydrogen, with their lengths:
C1: C2 1.325, H16 1.076, H17 1.078
C2: C1 1.325, C3 1.503, O11 1.392
C3: C2 1.503, O4 1.404, H18 1.090, H19 1.093
O4: C3 1.404, C5 1.368
C5: O4 1.368, C6 1.333, H20 1.079
C6: C5 1.333, C7 1.507, H21 1.085
C7: C6 1.507, C8 1.532, C9 1.525, C10 1.532
C8: C7 1.532, H22 1.090, H23 1.091, H24 1.090
C9: C7 1.525, H25 1.091, H26 1.090, H27 1.091
C10: C7 1.532, H28 1.090, H29 1.091, H30 1.090
O11: C2 1.392, C12 1.347
C12: O11 1.347, F13 1.332, F14 1.331, F15 1.321
F13: C12 1.332
F14: C12 1.331
F15: C12 1.321

Double bonds: C1=C2, C5=C6

C5=C6 E: O4 and C7 on opposite sides

CON(NC(C)=O)C(=O)O

18
CON(NC(C)=O)C(=O)O
C -1.822 -1.260 0.958
O -1.681 -0.676 -0.341
N -0.296 -0.533 -0.620
N 0.202 0.679 -0.206
C 1.101 0.685 0.855
C 1.896 1.960 0.947
O 1.198 -0.237 1.627
C -0.036 -0.804 -1.986
O 0.906 -0.327 -2.553
O -0.892 -1.658 -2.533
H -1.409 -0.599 1.716
H -2.892 -1.379 1.098
H -1.313 -2.221 0.997
H 0.349 1.349 -0.948
H 2.751 1.886 0.276
H 2.254 2.079 1.963
H 1.305 2.826 0.656
H -1.621 -1.768 -1.905

Bonds of each atom but hydrogen, with their lengths:
C1: O2 1.431, H11 1.087, H12 1.086, H13 1.088
O2: C1 1.431, N3 1.420
N3: O2 1.420, N4 1.374, C8 1.417
N4: N3 1.374, C5 1.391, H14 1.010
C5: N4 1.391, C6 1.505, O7 1.206
C6: C5 1.505, H15 1.089, H16 1.084, H17 1.088
O7: C5 1.206
C8: N3 1.417, O9 1.198, O10 1.327
O9: C8 1.198
O10: C8 1.327, H18 0.968

Double bonds: C5=O7, C8=O9

CC#CCO/C=C/C(F)(F)F

18
CC#CCO/C=C/C(F)(F)F
C 2.074 -2.252 1.395
C 1.030 -1.240 1.499
C 0.167 -0.402 1.577
C -0.878 0.615 1.659
O -1.943 0.397 0.734
C -1.673 0.614 -0.564
C -0.506 0.980 -1.099
C -0.383 1.206 -2.559
F 0.569 0.427 -3.100
F -0.030 2.472 -2.837
F -1.516 0.962 -3.228
H 2.921 -1.991 2.027
H 2.427 -2.333 0.368
H 1.701 -3.226 1.708
H -0.459 1.610 1.496
H -1.353 0.594 2.635
H -2.551 0.460 -1.173
H 0.403 1.110 -0.536

Bonds of each atom but hydrogen, with their lengths:
C1: C2 1.458, H12 1.089, H13 1.089, H14 1.089
C2: C1 1.458, C3 1.205
C3: C2 1.205, C4 1.460
C4: C3 1.460, O5 1.427, H15 1.092, H16 1.086
O5: C4 1.427, C6 1.343
C6: O5 1.343, C7 1.335, H17 1.080
C7: C6 1.335, C8 1.482, H18 1.077
C8: C7 1.482, F9 1.344, F10 1.343, F11 1.338
F9: C8 1.344
F10: C8 1.343
F11: C8 1.338

Double bond: C6=C7
Triple bond: C2#C3

C6=C7 E: O5 and C8 on opposite sides